Computed bond dissociation enthalpy by substituent (isolated molecules, 298.15 K, ±0.7 kcal/mol)

{"substituent": "nitro", "molecule": "CC(=O)OCN(C)C(=O)C[N+](=O)[O-]", "product": "C[N]COC(C)=O + O=[C]C[N+](=O)[O-]", "bond_dissociation_enthalpy_kcal_per_mol": 94.7}
{"substituent": "fluoro", "molecule": "CC(=O)OCN(C)C(=O)CF", "product": "C[N]COC(C)=O + O=[C]CF", "bond_dissociation_enthalpy_kcal_per_mol": 93.0}
{"substituent": "hydroxy", "molecule": "CC(=O)OCN(C)C(=O)CO", "product": "C[N]COC(C)=O + O=[C]CO", "bond_dissociation_enthalpy_kcal_per_mol": 94.6}
{"substituent": "formyl", "molecule": "CC(=O)OCN(C)C(=O)CC=O", "product": "C[N]COC(C)=O + O=[C]CC=O", "bond_dissociation_enthalpy_kcal_per_mol": 92.2}
{"substituent": "benzyl", "molecule": "CC(=O)OCN(C)C(=O)CCc1ccccc1", "product": "C[N]COC(C)=O + O=[C]CCc1ccccc1", "bond_dissociation_enthalpy_kcal_per_mol": 92.4}
{"substituent": "methyl", "molecule": "CCC(=O)N(C)COC(C)=O", "product": "CC[C]=O + C[N]COC(C)=O", "bond_dissociation_enthalpy_kcal_per_mol": 91.2}
{"substituent": "methoxy", "molecule": "COCC(=O)N(C)COC(C)=O", "product": "COC[C]=O + C[N]COC(C)=O", "bond_dissociation_enthalpy_kcal_per_mol": 91.6}
{"substituent": "methylsulfonyl", "molecule": "CC(=O)OCN(C)C(=O)CS(C)(=O)=O", "product": "C[N]COC(C)=O + CS(=O)(=O)C[C]=O", "bond_dissociation_enthalpy_kcal_per_mol": 96.8}
{"substituent": "hydroxymethyl", "molecule": "CC(=O)OCN(C)C(=O)CCO", "product": "C[N]COC(C)=O + O=[C]CCO", "bond_dissociation_enthalpy_kcal_per_mol": 93.9}
{"substituent": "tert-butyl", "molecule": "CC(=O)OCN(C)C(=O)CC(C)(C)C", "product": "C[N]COC(C)=O + CC(C)(C)C[C]=O", "bond_dissociation_enthalpy_kcal_per_mol": 90.6}
{"substituent": "isopropyl", "molecule": "CC(=O)OCN(C)C(=O)CC(C)C", "product": "C[N]COC(C)=O + CC(C)C[C]=O", "bond_dissociation_enthalpy_kcal_per_mol": 91.8}
{"substituent": "cyclopropyl", "molecule": "CC(=O)OCN(C)C(=O)CC1CC1", "product": "C[N]COC(C)=O + O=[C]CC1CC1", "bond_dissociation_enthalpy_kcal_per_mol": 91.0}
{"substituent": "ethyl", "molecule": "CCCC(=O)N(C)COC(C)=O", "product": "CCC[C]=O + C[N]COC(C)=O", "bond_dissociation_enthalpy_kcal_per_mol": 91.2}
{"substituent": "trifluoromethyl", "molecule": "CC(=O)OCN(C)C(=O)CC(F)(F)F", "product": "C[N]COC(C)=O + O=[C]CC(F)(F)F", "bond_dissociation_enthalpy_kcal_per_mol": 91.4}
{"substituent": "dimethylamino", "molecule": "CC(=O)OCN(C)C(=O)CN(C)C", "product": "C[N]COC(C)=O + CN(C)C[C]=O", "bond_dissociation_enthalpy_kcal_per_mol": 91.0}
{"substituent": "chloro", "molecule": "CC(=O)OCN(C)C(=O)CCl", "product": "C[N]COC(C)=O + O=[C]CCl", "bond_dissociation_enthalpy_kcal_per_mol": 92.6}
{"substituent": "mercapto", "molecule": "CC(=O)OCN(C)C(=O)CS", "product": "C[N]COC(C)=O + O=[C]CS", "bond_dissociation_enthalpy_kcal_per_mol": 91.8}
{"substituent": "aminomethyl", "molecule": "CC(=O)OCN(C)C(=O)CCN", "product": "C[N]COC(C)=O + NCC[C]=O", "bond_dissociation_enthalpy_kcal_per_mol": 92.3}
{"substituent": "carbamoyl", "molecule": "CC(=O)OCN(C)C(=O)CC(N)=O", "product": "C[N]COC(C)=O + NC(=O)C[C]=O", "bond_dissociation_enthalpy_kcal_per_mol": 93.1}
{"substituent": "ethynyl", "molecule": "C#CCC(=O)N(C)COC(C)=O", "product": "C#CC[C]=O + C[N]COC(C)=O", "bond_dissociation_enthalpy_kcal_per_mol": 92.3}

{"substituent": "benzyl", "molecule": "CC(C)(CCc1ccccc1)Cc1ccccc1", "product": "[CH3] + C[C](CCc1ccccc1)Cc1ccccc1", "bond_dissociation_enthalpy_kcal_per_mol": 86.1}
{"substituent": "fluoro", "molecule": "CC(C)(F)CCc1ccccc1", "product": "[CH3] + C[C](F)CCc1ccccc1", "bond_dissociation_enthalpy_kcal_per_mol": 90.7}
{"substituent": "methyl", "molecule": "CC(C)(C)CCc1ccccc1", "product": "[CH3] + C[C](C)CCc1ccccc1", "bond_dissociation_enthalpy_kcal_per_mol": 86.3}
{"substituent": "methoxy", "molecule": "COC(C)(C)CCc1ccccc1", "product": "CO[C](C)CCc1ccccc1 + [CH3]", "bond_dissociation_enthalpy_kcal_per_mol": 85.0}
{"substituent": "acetamido", "molecule": "CC(=O)NC(C)(C)CCc1ccccc1", "product": "C[C](CCc1ccccc1)NC(C)=O + [CH3]", "bond_dissociation_enthalpy_kcal_per_mol": 83.7}
{"substituent": "cyclopropyl", "molecule": "CC(C)(CCc1ccccc1)C1CC1", "product": "[CH3] + C[C](CCc1ccccc1)C1CC1", "bond_dissociation_enthalpy_kcal_per_mol": 83.4}
{"substituent": "amino", "molecule": "CC(C)(N)CCc1ccccc1", "product": "[CH3] + C[C](N)CCc1ccccc1", "bond_dissociation_enthalpy_kcal_per_mol": 82.0}
{"substituent": "aminomethyl", "molecule": "CC(C)(CN)CCc1ccccc1", "product": "[CH3] + C[C](CN)CCc1ccccc1", "bond_dissociation_enthalpy_kcal_per_mol": 86.4}
{"substituent": "trifluoromethyl", "molecule": "CC(C)(CCc1ccccc1)C(F)(F)F", "product": "[CH3] + C[C](CCc1ccccc1)C(F)(F)F", "bond_dissociation_enthalpy_kcal_per_mol": 87.1}
{"substituent": "methylsulfonyl", "molecule": "CC(C)(CCc1ccccc1)S(C)(=O)=O", "product": "[CH3] + C[C](CCc1ccccc1)S(C)(=O)=O", "bond_dissociation_enthalpy_kcal_per_mol": 85.0}
{"substituent": "formyl", "molecule": "CC(C)(C=O)CCc1ccccc1", "product": "[CH3] + C[C](C=O)CCc1ccccc1", "bond_dissociation_enthalpy_kcal_per_mol": 75.4}
{"substituent": "acetoxy", "molecule": "CC(=O)OC(C)(C)CCc1ccccc1", "product": "C[C](CCc1ccccc1)OC(C)=O + [CH3]", "bond_dissociation_enthalpy_kcal_per_mol": 89.0}
{"substituent": "dimethylamino", "molecule": "CN(C)C(C)(C)CCc1ccccc1", "product": "C[C](CCc1ccccc1)N(C)C + [CH3]", "bond_dissociation_enthalpy_kcal_per_mol": 79.5}
{"substituent": "nitro", "molecule": "CC(C)(CCc1ccccc1)[N+](=O)[O-]", "product": "[CH3] + C[C](CCc1ccccc1)[N+](=O)[O-]", "bond_dissociation_enthalpy_kcal_per_mol": 83.1}
{"substituent": "chloro", "molecule": "CC(C)(Cl)CCc1ccccc1", "product": "[CH3] + C[C](Cl)CCc1ccccc1", "bond_dissociation_enthalpy_kcal_per_mol": 86.4}
{"substituent": "carboxy", "molecule": "CC(C)(CCc1ccccc1)C(=O)O", "product": "[CH3] + C[C](CCc1ccccc1)C(=O)O", "bond_dissociation_enthalpy_kcal_per_mol": 80.0}
{"substituent": "methylthio", "molecule": "CSC(C)(C)CCc1ccccc1", "product": "CS[C](C)CCc1ccccc1 + [CH3]", "bond_dissociation_enthalpy_kcal_per_mol": 81.9}
{"substituent": "methoxycarbonyl", "molecule": "COC(=O)C(C)(C)CCc1ccccc1", "product": "COC(=O)[C](C)CCc1ccccc1 + [CH3]", "bond_dissociation_enthalpy_kcal_per_mol": 79.9}
{"substituent": "acetyl", "molecule": "CC(=O)C(C)(C)CCc1ccccc1", "product": "C[C](CCc1ccccc1)C(C)=O + [CH3]", "bond_dissociation_enthalpy_kcal_per_mol": 76.6}
{"substituent": "ethyl", "molecule": "CCC(C)(C)CCc1ccccc1", "product": "CC[C](C)CCc1ccccc1 + [CH3]", "bond_dissociation_enthalpy_kcal_per_mol": 86.2}

{"substituent": "phenyl", "molecule": "COC(NC(=O)c1ccccc1)c1ccccc1", "product": "CO[CH]c1ccccc1 + [NH]C(=O)c1ccccc1", "bond_dissociation_enthalpy_kcal_per_mol": 83.6}
{"substituent": "methoxy", "molecule": "COC(NC(=O)c1ccccc1)OC", "product": "CO[CH]OC + [NH]C(=O)c1ccccc1", "bond_dissociation_enthalpy_kcal_per_mol": 97.0}
{"substituent": "acetamido", "molecule": "COC(NC(C)=O)NC(=O)c1ccccc1", "product": "CO[CH]NC(C)=O + [NH]C(=O)c1ccccc1", "bond_dissociation_enthalpy_kcal_per_mol": 94.6}
{"substituent": "vinyl", "molecule": "C=CC(NC(=O)c1ccccc1)OC", "product": "C=C[CH]OC + [NH]C(=O)c1ccccc1", "bond_dissociation_enthalpy_kcal_per_mol": 80.5}
{"substituent": "acetoxy", "molecule": "COC(NC(=O)c1ccccc1)OC(C)=O", "product": "CO[CH]OC(C)=O + [NH]C(=O)c1ccccc1", "bond_dissociation_enthalpy_kcal_per_mol": 98.0}
{"substituent": "bromo", "molecule": "COC(Br)NC(=O)c1ccccc1", "product": "CO[CH]Br + [NH]C(=O)c1ccccc1", "bond_dissociation_enthalpy_kcal_per_mol": 94.8}
{"substituent": "cyano", "molecule": "COC(C#N)NC(=O)c1ccccc1", "product": "CO[CH]C#N + [NH]C(=O)c1ccccc1", "bond_dissociation_enthalpy_kcal_per_mol": 82.3}
{"substituent": "methoxycarbonyl", "molecule": "COC(=O)C(NC(=O)c1ccccc1)OC", "product": "CO[CH]C(=O)OC + [NH]C(=O)c1ccccc1", "bond_dissociation_enthalpy_kcal_per_mol": 86.5}
{"substituent": "methylthio", "molecule": "COC(NC(=O)c1ccccc1)SC", "product": "CO[CH]SC + [NH]C(=O)c1ccccc1", "bond_dissociation_enthalpy_kcal_per_mol": 90.3}
{"substituent": "acetyl", "molecule": "COC(NC(=O)c1ccccc1)C(C)=O", "product": "CO[CH]C(C)=O + [NH]C(=O)c1ccccc1", "bond_dissociation_enthalpy_kcal_per_mol": 84.7}
{"substituent": "dimethylamino", "molecule": "COC(NC(=O)c1ccccc1)N(C)C", "product": "CO[CH]N(C)C + [NH]C(=O)c1ccccc1", "bond_dissociation_enthalpy_kcal_per_mol": 93.6}
{"substituent": "mercapto", "molecule": "COC(S)NC(=O)c1ccccc1", "product": "CO[CH]S + [NH]C(=O)c1ccccc1", "bond_dissociation_enthalpy_kcal_per_mol": 90.6}
{"substituent": "methyl", "molecule": "COC(C)NC(=O)c1ccccc1", "product": "C[CH]OC + [NH]C(=O)c1ccccc1", "bond_dissociation_enthalpy_kcal_per_mol": 95.3}
{"substituent": "trifluoromethyl", "molecule": "COC(NC(=O)c1ccccc1)C(F)(F)F", "product": "CO[CH]C(F)(F)F + [NH]C(=O)c1ccccc1", "bond_dissociation_enthalpy_kcal_per_mol": 94.0}
{"substituent": "methylsulfonyl", "molecule": "COC(NC(=O)c1ccccc1)S(C)(=O)=O", "product": "CO[CH]S(C)(=O)=O + [NH]C(=O)c1ccccc1", "bond_dissociation_enthalpy_kcal_per_mol": 93.2}
{"substituent": "tert-butyl", "molecule": "COC(NC(=O)c1ccccc1)C(C)(C)C", "product": "CO[CH]C(C)(C)C + [NH]C(=O)c1ccccc1", "bond_dissociation_enthalpy_kcal_per_mol": 95.9}
{"substituent": "hydroxy", "molecule": "COC(O)NC(=O)c1ccccc1", "product": "CO[CH]O + [NH]C(=O)c1ccccc1", "bond_dissociation_enthalpy_kcal_per_mol": 98.4}
{"substituent": "aminomethyl", "molecule": "COC(CN)NC(=O)c1ccccc1", "product": "CO[CH]CN + [NH]C(=O)c1ccccc1", "bond_dissociation_enthalpy_kcal_per_mol": 98.2}
{"substituent": "isopropyl", "molecule": "COC(NC(=O)c1ccccc1)C(C)C", "product": "CO[CH]C(C)C + [NH]C(=O)c1ccccc1", "bond_dissociation_enthalpy_kcal_per_mol": 95.8}
{"substituent": "amino", "molecule": "COC(N)NC(=O)c1ccccc1", "product": "CO[CH]N + [NH]C(=O)c1ccccc1", "bond_dissociation_enthalpy_kcal_per_mol": 95.4}